Isomers of C6H15ClOSi, calculated (gas phase, 298.15 K, machine-learned potential, ±1.7 kJ/mol)

isomer: ΔH relative to the lowest isomer listed (kJ/mol)
C[Si](C)(C)C[C@@H](Cl)CO: 0.0
C[Si](C)(C)[C@@H](O)CCCl: 24.9
C[Si](C)(C)COCCCl: 64.9